**Deprotonation enthalpies, computed (gas phase, 298.15 K, ±2 kJ/mol)**

FC(F)(F)CCCCS

| ion formed | atom | deprotonation enthalpy (kJ/mol) |
| --- | --- | --- |
| FC(F)(F)CCCC[S-] | S | 1456 |

N#CCCCCCc1ccccc1

| ion formed | atom | deprotonation enthalpy (kJ/mol) |
| --- | --- | --- |
| N#C[CH-]CCCCc1ccccc1 | C | 1556 |

N#CCCCCOP(=O)(O)O

| ion formed | atom | deprotonation enthalpy (kJ/mol) |
| --- | --- | --- |
| N#CCCCCOP(=O)([O-])O | O | 1345 |
| N#C[CH-]CCCOP(=O)(O)O | C | 1468 |

N#CCCCCOS(=O)(=O)O

| ion formed | atom | deprotonation enthalpy (kJ/mol) |
| --- | --- | --- |
| N#CCCCCOS(=O)(=O)[O-] | O | 1292 |

NC(=O)CCCCBr

| ion formed | atom | deprotonation enthalpy (kJ/mol) |
| --- | --- | --- |
| [NH-]C(=O)CCCCBr | N | 1482 |
| NC(=O)[CH-]CCCBr | C | 1542 |

NC(=O)CCCCC(N)=O

| ion formed | atom | deprotonation enthalpy (kJ/mol) |
| --- | --- | --- |
| [NH-]C(=O)CCCCC(N)=O | N | 1448 |
| NC(=O)[CH-]CCCC(N)=O | C | 1497 |

NC(=O)CCCCC1CC1

| ion formed | atom | deprotonation enthalpy (kJ/mol) |
| --- | --- | --- |
| [NH-]C(=O)CCCCC1CC1 | N | 1504 |
| NC(=O)[CH-]CCCC1CC1 | C | 1563 |

NC(=O)CCCCC=O

| ion formed | atom | deprotonation enthalpy (kJ/mol) |
| --- | --- | --- |
| NC(=O)CCC[CH-]C=O | C | 1442 |
| [NH-]C(=O)CCCCC=O | N | 1489 |
| NC(=O)[CH-]CCCC=O | C | 1535 |

NC(=O)CCCCCc1ccccc1

| ion formed | atom | deprotonation enthalpy (kJ/mol) |
| --- | --- | --- |
| [NH-]C(=O)CCCCCc1ccccc1 | N | 1490 |
| NC(=O)[CH-]CCCCc1ccccc1 | C | 1550 |

NC(=O)CCCCOP(=O)(O)O

| ion formed | atom | deprotonation enthalpy (kJ/mol) |
| --- | --- | --- |
| NC(=O)CCCCOP(=O)([O-])O | O | 1366 |

NC(=O)CCCCOS(=O)(=O)O

| ion formed | atom | deprotonation enthalpy (kJ/mol) |
| --- | --- | --- |
| NC(=O)CCCCOS(=O)(=O)[O-] | O | 1284 |